Effects of one substituent (calculated, gas phase, 298.15 K, machine-learned potential, ±2 kJ/mol)

Bond dissociation enthalpy

substituent: molecule; product; bond dissociation enthalpy (kJ/mol)
methoxymethyl: COCC(OC(C)=O)c1ccccc1; COCC(OC(C)=O)c1[c]cccc1 + [H]; 472
methyl: CC(=O)OC(C)c1ccccc1; CC(=O)OC(C)c1[c]cccc1 + [H]; 470
4-fluorophenyl: CC(=O)OC(c1ccccc1)c1ccc(F)cc1; CC(=O)OC(c1[c]cccc1)c1ccc(F)cc1 + [H]; 473
fluoromethyl: CC(=O)OC(CF)c1ccccc1; CC(=O)OC(CF)c1[c]cccc1 + [H]; 473
methoxycarbonyl: COC(=O)C(OC(C)=O)c1ccccc1; COC(=O)C(OC(C)=O)c1[c]cccc1 + [H]; 474
propynyl: CC#CC(OC(C)=O)c1ccccc1; CC#CC(OC(C)=O)c1[c]cccc1 + [H]; 475
H: CC(=O)OCc1ccccc1; CC(=O)OCc1[c]cccc1 + [H]; 472
dimethylamino: CC(=O)OC(c1ccccc1)N(C)C; CC(=O)OC(c1[c]cccc1)N(C)C + [H]; 472

substituent: molecule; product; bond dissociation enthalpy (kJ/mol)
trifluoromethyl: NC(C(=O)OCCc1ccccc1)C(F)(F)F; [NH]C(C(=O)OCCc1ccccc1)C(F)(F)F + [H]; 437
carbamoyl: NC(=O)C(N)C(=O)OCCc1ccccc1; [NH]C(C(N)=O)C(=O)OCCc1ccccc1 + [H]; 427
aminomethyl: NCC(N)C(=O)OCCc1ccccc1; [NH]C(CN)C(=O)OCCc1ccccc1 + [H]; 421
ethyl: CCC(N)C(=O)OCCc1ccccc1; CCC([NH])C(=O)OCCc1ccccc1 + [H]; 422
acetamido: CC(=O)NC(N)C(=O)OCCc1ccccc1; CC(=O)NC([NH])C(=O)OCCc1ccccc1 + [H]; 422
chloro: NC(Cl)C(=O)OCCc1ccccc1; [NH]C(Cl)C(=O)OCCc1ccccc1 + [H]; 445
dimethylamino: CN(C)C(N)C(=O)OCCc1ccccc1; CN(C)C([NH])C(=O)OCCc1ccccc1 + [H]; 429
methoxycarbonyl: COC(=O)C(N)C(=O)OCCc1ccccc1; COC(=O)C([NH])C(=O)OCCc1ccccc1 + [H]; 433
acetoxy: CC(=O)OC(N)C(=O)OCCc1ccccc1; CC(=O)OC([NH])C(=O)OCCc1ccccc1 + [H]; 436
hydroxymethyl: NC(CO)C(=O)OCCc1ccccc1; [NH]C(CO)C(=O)OCCc1ccccc1 + [H]; 425
mercapto: NC(S)C(=O)OCCc1ccccc1; [NH]C(S)C(=O)OCCc1ccccc1 + [H]; 425
cyclopropyl: NC(C(=O)OCCc1ccccc1)C1CC1; [NH]C(C(=O)OCCc1ccccc1)C1CC1 + [H]; 425
carboxy: NC(C(=O)O)C(=O)OCCc1ccccc1; [NH]C(C(=O)O)C(=O)OCCc1ccccc1 + [H]; 429
methoxy: COC(N)C(=O)OCCc1ccccc1; COC([NH])C(=O)OCCc1ccccc1 + [H]; 433
acetyl: CC(=O)C(N)C(=O)OCCc1ccccc1; CC(=O)C([NH])C(=O)OCCc1ccccc1 + [H]; 426
amino: NC(N)C(=O)OCCc1ccccc1; [NH]C(N)C(=O)OCCc1ccccc1 + [H]; 428
isopropyl: CC(C)C(N)C(=O)OCCc1ccccc1; CC(C)C([NH])C(=O)OCCc1ccccc1 + [H]; 425
hydroxy: NC(O)C(=O)OCCc1ccccc1; [NH]C(O)C(=O)OCCc1ccccc1 + [H]; 429
tert-butyl: CC(C)(C)C(N)C(=O)OCCc1ccccc1; CC(C)(C)C([NH])C(=O)OCCc1ccccc1 + [H]; 422
cyano: N#CC(N)C(=O)OCCc1ccccc1; N#CC([NH])C(=O)OCCc1ccccc1 + [H]; 429

Proton affinity

substituent: molecule; product; proton affinity (kJ/mol)
acetyl: CC(=O)c1cccc(S)n1; CC(=O)c1cccc(S)[nH+]1; 924
fluoro: Fc1cccc(S)n1; Fc1cccc(S)[nH+]1; 877
hydroxy: Oc1cccc(S)n1; Oc1cccc(S)[nH+]1; 904
methylsulfonyl: CS(=O)(=O)c1cccc(S)n1; CS(=O)(=O)c1cccc(S)[nH+]1; 894
methoxy: COc1cccc(S)n1; COc1cccc(S)[nH+]1; 924
cyclopropyl: Sc1cccc(C2CC2)n1; Sc1cccc(C2CC2)[nH+]1; 936
cyano: N#Cc1cccc(S)n1; N#Cc1cccc(S)[nH+]1; 867
carbamoyl: NC(=O)c1cccc(S)n1; NC(=O)c1cccc(S)[nH+]1; 916
methoxycarbonyl: COC(=O)c1cccc(S)n1; COC(=O)c1cccc(S)[nH+]1; 935
tert-butyl: CC(C)(C)c1cccc(S)n1; CC(C)(C)c1cccc(S)[nH+]1; 947
amino: Nc1cccc(S)n1; Nc1cccc(S)[nH+]1; 934
mercapto: Sc1cccc(S)n1; Sc1cccc(S)[nH+]1; 910
dimethylamino: CN(C)c1cccc(S)n1; CN(C)c1cccc(S)[nH+]1; 959
acetoxy: CC(=O)Oc1cccc(S)n1; CC(=O)Oc1cccc(S)[nH+]1; 930
ethyl: CCc1cccc(S)n1; CCc1cccc(S)[nH+]1; 940
isopropyl: CC(C)c1cccc(S)n1; CC(C)c1cccc(S)[nH+]1; 942
phenyl: Sc1cccc(-c2ccccc2)n1; Sc1cccc(-c2ccccc2)[nH+]1; 945
methylthio: CSc1cccc(S)n1; CSc1cccc(S)[nH+]1; 926
hydroxymethyl: OCc1cccc(S)n1; OCc1cccc(S)[nH+]1; 943
vinyl: C=Cc1cccc(S)n1; C=Cc1cccc(S)[nH+]1; 930